# Isomers of C8H12Si (computed, isolated molecules, 298.15 K, ±0.19 kcal/mol)

isomer,relative enthalpy (kcal/mol)
CC#C/C=C/[C@@H]1C[C@@H]1[SiH3],2.7
CC#C/C=C/[C@@H]1C[C@H]1[SiH3],2.1
CC#C/C=C\[C@@H]1C[C@@H]1[SiH3],1.2
CC#C/C=C\[C@@H]1C[C@H]1[SiH3],0.0